Conformers (calculated, gas phase, atoms numbered as in the SMILES, hydrogens last, ±0.4 kJ/mol)

FC(F)/C=C/C=C\C=C\c1ccco1

conformer: shape | energy above the lowest (kJ/mol)
- 1: F1-C2-C4-C5 7°; C4-C5-C6-C7 -180°; C6-C7-C8-C9 180°; C8-C9-C10-C11 180° | 0.00
- 2: F1-C2-C4-C5 -124°; C4-C5-C6-C7 -180°; C6-C7-C8-C9 -179°; C8-C9-C10-C11 1° | 5.13
- 3: F1-C2-C4-C5 123°; C4-C5-C6-C7 -39°; C6-C7-C8-C9 176°; C8-C9-C10-C11 -179° | 10.18
- 4: F1-C2-C4-C5 123°; C4-C5-C6-C7 -173°; C6-C7-C8-C9 40°; C8-C9-C10-C11 -178° | 11.30
- 5: F1-C2-C4-C5 -122°; C4-C5-C6-C7 174°; C6-C7-C8-C9 -39°; C8-C9-C10-C11 179° | 14.83

CC(=O)C[C@H]1C[C@@H]1CC(C)=O

- 1: C1-C2-C4-C5 -77°; C2-C4-C5-C6 -140°; C6-C7-C8-C9 -140°; C7-C8-C9-C10 -77° | 0.00
- 2: C1-C2-C4-C5 166°; C2-C4-C5-C6 -161°; C6-C7-C8-C9 -160°; C7-C8-C9-C10 99° | 0.48
- 3: C1-C2-C4-C5 177°; C2-C4-C5-C6 -154°; C6-C7-C8-C9 89°; C7-C8-C9-C10 -178° | 3.52
- 4: C1-C2-C4-C5 178°; C2-C4-C5-C6 -156°; C6-C7-C8-C9 -54°; C7-C8-C9-C10 -97° | 4.01

FC(F)(F)OC=C=CC1CC1

- 1: F1-C2-O5-C6 -62°; C2-O5-C6-C7 2°; C7-C8-C9-C10 -148° | 0.00
- 2: F1-C2-O5-C6 -59°; C2-O5-C6-C7 -4°; C7-C8-C9-C10 -8° | 0.54
- 3: F1-C2-O5-C6 -59°; C2-O5-C6-C7 169°; C7-C8-C9-C10 -146° | 0.82
- 4: F1-C2-O5-C6 -60°; C2-O5-C6-C7 180°; C7-C8-C9-C10 -146° | 0.88
- 5: F1-C2-O5-C6 -60°; C2-O5-C6-C7 180°; C7-C8-C9-C10 -2° | 2.69